Geometry (computed, isolated molecules, Å, at the energy minimum)

30
C12H13BN2O2
C -3.11 -0.25 2.93
H 3.71 0.38 -1.52
O -0.24 0.06 -5.00
C -2.16 1.67 2.17
H 0.29 -1.60 0.87
C 2.09 0.20 -2.84
H -3.99 -0.74 3.34
H 2.14 -0.14 2.81
C -0.84 -0.34 2.16
C 2.28 0.20 0.77
C 0.42 -1.12 1.85
H -1.93 -2.04 2.92
H -2.26 2.73 1.97
O -1.64 -0.45 -3.21
H -0.13 1.58 1.48
H 0.50 -1.92 2.58
H -0.36 -0.13 -0.68
C -0.96 1.02 1.89
H 3.22 0.73 0.92
N -3.23 1.06 2.68
C 0.74 0.01 -2.61
N 2.72 0.28 -1.64
B -0.40 -0.13 -3.65
H 0.65 0.33 -5.25
C 0.58 -0.03 -1.19
C 1.82 0.13 -0.61
H 2.65 0.28 -3.76
H -2.28 -0.49 -3.93
C 1.68 -0.32 1.85
C -1.96 -0.98 2.69

Structure: OB(O)c1c[nH]c(/C=C\Cc2ccncc2)c1

27
C11H10N2O4
H 0.87 -1.40 0.91
H 0.16 1.54 0.49
C -1.68 0.04 -0.90
C -0.77 -2.19 -0.99
H -0.05 -2.92 -0.66
C -2.64 -0.31 -1.83
C 0.67 0.67 0.90
C -0.72 -0.89 -0.47
H -1.78 -3.55 -2.33
O 4.33 1.28 2.96
O -3.66 -3.13 -3.73
O 4.85 2.47 1.22
H 2.50 2.75 0.78
C 1.66 2.13 2.78
H 2.08 2.02 3.77
C -2.65 -1.61 -2.33
N 4.05 1.95 1.97
H 2.24 0.07 2.29
C 2.63 2.13 1.65
H -3.39 0.39 -2.17
C 0.32 -0.56 0.50
O -4.47 -1.12 -3.66
C -1.73 -2.56 -1.92
H -1.69 1.04 -0.49
C 1.73 0.93 1.88
H 0.82 2.80 2.68
N -3.67 -1.98 -3.31

Structure: O=[N+]([O-])c1ccc(/C=C/[C@@H]2C[C@H]2[N+](=O)[O-])cc1

34
C10H18F3NOS
C 2.04 1.17 0.15
H -2.19 -3.56 -0.89
C -0.20 0.15 -0.33
H -1.74 1.31 0.71
C -0.70 1.01 0.83
H 1.44 1.44 2.20
H 1.46 3.55 3.71
H -0.29 0.75 -1.25
O 0.03 2.22 0.94
H 1.72 5.18 3.06
N -1.04 -1.05 -0.40
H -2.96 -1.64 -1.02
H -0.65 -4.40 -0.89
H -2.34 -0.23 -1.88
H 1.38 -0.78 0.79
F 0.17 -1.09 -2.96
H -0.61 0.43 1.76
F -1.51 -2.42 -3.13
H 0.57 -2.32 -0.63
H 1.73 -0.65 -0.93
C 1.32 4.19 2.84
C -0.45 -2.25 -0.98
H 2.05 1.76 -0.77
C 1.28 -0.14 -0.09
C -1.17 -3.52 -0.53
C -0.34 -2.24 -2.51
C 1.39 1.98 1.25
H -2.89 -0.10 -0.21
H 3.08 0.95 0.41
H -1.19 -3.54 0.56
S 2.24 3.55 1.43
H 0.27 4.27 2.60
C -2.37 -0.74 -0.91
F 0.48 -3.22 -2.92

Structure: CS[C@@H]1CC[C@@H](N(C)[C@@H](C)C(F)(F)F)CO1

34
C10H18F3NOS
C 0.06 0.23 0.08
C -2.10 1.43 -0.44
H 1.76 -1.56 3.13
C 2.53 -1.54 2.36
H -2.85 2.11 -0.05
C -3.34 0.71 -3.31
H 2.66 1.02 2.05
H -1.31 0.99 1.53
F 3.93 -0.34 0.15
C 2.93 -1.20 -0.08
N 1.07 0.02 1.12
H 3.00 -2.52 2.30
C 1.88 -1.19 1.03
H 1.21 -2.01 0.78
H 3.30 -0.83 2.65
H 2.24 1.69 0.48
H -2.44 0.13 -3.52
H 0.52 0.59 -0.86
F 2.41 -0.88 -1.27
C -2.73 0.07 -0.69
S -4.13 0.08 -1.82
C -0.71 -1.05 -0.24
H 1.20 1.96 1.89
H -3.15 -0.32 0.25
H -4.06 0.56 -4.11
H -3.11 1.77 -3.23
O -1.75 -0.83 -1.17
F 3.48 -2.41 -0.20
H -1.11 -1.47 0.69
C 1.83 1.23 1.39
H -0.07 -1.79 -0.72
H -1.74 1.82 -1.39
H -0.46 2.26 0.66
C -0.94 1.29 0.54

Structure: CS[C@@H]1CC[C@@H](N(C)[C@H](C)C(F)(F)F)CO1

14
C6H4ClNO2
H 0.31 2.24 -0.17
C 1.48 -0.73 0.98
O -2.16 2.03 -0.75
C -0.63 0.35 -0.43
C -0.62 -1.02 -0.18
O -2.07 0.44 -2.23
H 2.30 -1.16 1.53
H 0.46 -2.61 0.75
Cl -1.89 -2.06 -0.66
C 1.45 0.64 0.72
H 2.24 1.28 1.07
N -1.71 0.98 -1.19
C 0.45 -1.55 0.54
C 0.38 1.18 0.03

Structure: O=[N+]([O-])c1ccccc1Cl

17
C5H8O4
O -2.04 -1.77 -1.11
H -2.90 -0.42 1.55
O -0.77 -0.33 0.08
H 3.33 -0.02 -0.80
C 1.54 -0.23 -0.29
O 2.68 -0.73 -0.85
H 0.80 1.42 0.85
H -4.00 -0.76 0.20
H 2.19 0.59 1.57
C -3.07 -0.29 0.49
H 0.24 -1.65 -1.21
H 2.27 2.32 -0.64
C 1.74 0.93 0.63
C -1.95 -0.90 -0.28
H -3.12 0.78 0.29
O 2.70 1.84 0.07
C 0.37 -0.81 -0.56

Structure: CC(=O)O/C=C(/O)CO